# Electron affinities of radicals, computed (gas phase, 298.15 K, ±0.5 kcal/mol)

radical,anion,electron affinity (kcal/mol)
[CH2]C(=O)NCC(O)CC(=O)OC,[CH2-]C(=O)NCC(O)CC(=O)OC,47.0
COC(=O)[CH]C(O)CF,COC(=O)[CH-]C(O)CF,52.2
COC(=O)[CH]C(O)CNC(C)=O,COC(=O)[CH-]C(O)CNC(C)=O,52.5
COC(=O)[CH]C(O)CON=O,COC(=O)[CH-]C(O)CON=O,55.0
COC(=O)CC([O])CF,COC(=O)CC([O-])CF,59.1
COC(=O)CC([O])CON=O,COC(=O)CC([O-])CON=O,63.5
COC(=O)CC([O])CNC(C)=O,COC(=O)CC([O-])CNC(C)=O,65.4
COC(=O)CC(O)C[N]C(C)=O,COC(=O)CC(O)C[N-]C(C)=O,73.0